## Reaction enthalpies from bond strengths (computed, isolated molecules, 298.15 K, bond dissociation enthalpies in kcal/mol, machine-learned potential, ±0.5 kcal/mol)

O=C(C=CCF)CO + chlorine (ClCl) → O=C(Cl)CO + FCC=CCl; broken C-C in O=C(C=CCF)CO 100.0, Cl-Cl in chlorine (ClCl) 57.8; formed C-Cl in O=C(Cl)CO 84.8, C-Cl in FCC=CCl 94.8; ΔH 157.8 - 179.6 = -21.8 kcal/mol

C#CC1CCC1C(N)=O + methane (C) → C#CC1CCC1C + formamide (NC=O); broken C-C in C#CC1CCC1C(N)=O 89.9, C-H in methane (C) 104.7; formed C-C in C#CC1CCC1C 92.5, C-H in formamide (NC=O) 93.8; ΔH 194.6 - 186.3 = 8.3 kcal/mol

OCCCCCO + hydrogen bromide (Br) → OCCCC(Br)CO + hydrogen ([H][H]); broken C-H in OCCCCCO 98.1, Br-H in hydrogen bromide (Br) 87.2; formed C-Br in OCCCC(Br)CO 71.9, H-H in hydrogen ([H][H]) 104.1; ΔH 185.3 - 176.0 = 9.3 kcal/mol

CC(CCC#N)C(=O)O + hydrogen chloride (Cl) → CC(CC(Cl)C#N)C(=O)O + hydrogen ([H][H]); broken C-H in CC(CCC#N)C(=O)O 93.8, Cl-H in hydrogen chloride (Cl) 103.0; formed C-Cl in CC(CC(Cl)C#N)C(=O)O 72.5, H-H in hydrogen ([H][H]) 104.1; ΔH 196.8 - 176.6 = 20.2 kcal/mol